# Calculated interaction energies (gas phase, molecules kept rigid in the shapes that they have in contact, zero with the same shapes far apart, from a machine-learned potential, ±0.004 eV)

## C#CCCF and hydrogen cyanide (C#N), F···H

distance (Å)  energy (eV)
1.67          -0.047
1.87          -0.133
2.07          -0.150
2.27          -0.141
2.47          -0.124
2.77          -0.098
3.07          -0.076
3.57          -0.052
4.07          -0.037
5.07          -0.020
6.07          -0.012
8.07          -0.006

## C[C@@H](S)C=O and benzonitrile (N#Cc1ccccc1), S···C

distance (Å)  energy (eV)
3.56          -0.135
3.76          -0.194
3.96          -0.208
4.16          -0.199
4.36          -0.180
4.66          -0.146
4.96          -0.114
5.46          -0.073
5.96          -0.047
6.96          -0.021
7.96          -0.010
9.96          -0.004

## NC1C=C1 and chloromethane (CCl), C···Cl

distance (Å)  energy (eV)
3.17          -0.131
3.37          -0.179
3.57          -0.191
3.77          -0.183
3.97          -0.166
4.27          -0.135
4.57          -0.106
5.07          -0.068
5.57          -0.044
6.57          -0.020
7.57          -0.010
9.57          -0.004

## NC(=O)C[SiH3] and ethanol (CCO), O···H

distance (Å)  energy (eV)
1.47          -0.197
1.67          -0.435
1.87          -0.487
2.07          -0.458
2.27          -0.399
2.57          -0.302
2.87          -0.220
3.37          -0.128
3.87          -0.076
4.87          -0.032
5.87          -0.016
7.87          -0.006